Conformers, calculated (isolated molecules, atoms numbered as in the SMILES, hydrogens last, machine-learned potential, ±0.004 eV):

CC(C)c1[nH]nnc1CCO

conformer: shape | ΔE (eV)
1: C1-C2-C4-N5 -60°; N7-C8-C9-C10 -37°; C8-C9-C10-O11 68°; C9-C10-O11-H24 -56°; hydrogen bond O11-H···N7 2.05 Å | 0.000
2: C1-C2-C4-N5 -53°; N7-C8-C9-C10 -38°; C8-C9-C10-O11 68°; C9-C10-O11-H24 -56°; hydrogen bond O11-H···N7 2.05 Å | 0.001
3: C1-C2-C4-N5 128°; N7-C8-C9-C10 24°; C8-C9-C10-O11 -67°; C9-C10-O11-H24 62°; hydrogen bond O11-H···N7 2.06 Å | 0.015
4: C1-C2-C4-N5 -62°; N7-C8-C9-C10 -93°; C8-C9-C10-O11 -66°; C9-C10-O11-H24 175° | 0.060
5: C1-C2-C4-N5 118°; N7-C8-C9-C10 64°; C8-C9-C10-O11 63°; C9-C10-O11-H24 -68° | 0.087

CC(C)c1[nH]nnc1CN

1: C1-C2-C4-N5 84°; N7-C8-C9-N10 -113°; C8-C9-N10-H21 62° | 0.000
2: C1-C2-C4-N5 146°; N7-C8-C9-N10 118°; C8-C9-N10-H21 -62° | 0.005
3: C1-C2-C4-N5 57°; N7-C8-C9-N10 66°; C8-C9-N10-H21 -58° | 0.027
4: C1-C2-C4-N5 -111°; N7-C8-C9-N10 -90°; C8-C9-N10-H21 56° | 0.037
5: C1-C2-C4-N5 113°; N7-C8-C9-N10 73°; C8-C9-N10-H21 57° | 0.042

CC(C)c1c(C#N)cc(N)c(CF)c1O

1: C1-C2-C4-C5 64°; C8-C9-N10-H24 15°; C9-C11-C12-F13 60°; C11-C14-O15-H28 179° | 0.000
2: C1-C2-C4-C5 62°; C8-C9-N10-H24 -134°; C9-C11-C12-F13 135°; C11-C14-O15-H28 22° | 0.055
3: C1-C2-C4-C5 63°; C8-C9-N10-H24 142°; C9-C11-C12-F13 73°; C11-C14-O15-H28 16° | 0.062

CC(C)c1c(C(=O)NC2CCC2)c(NO)cc2nn(CN)cc12

1: C1-C2-C4-C5 -117°; C4-C5-C6-O7 -116°; C5-C6-N8-C9 180°; C6-N8-C9-C10 171°; C5-C13-N14-O15 -167°; hydrogen bond N14-H···O7 2.18 Å | 0.000
2: C1-C2-C4-C5 118°; C4-C5-C6-O7 -118°; C5-C6-N8-C9 -175°; C6-N8-C9-C10 -141°; C5-C13-N14-O15 -165°; hydrogen bond N14-H···O7 2.15 Å | 0.036
3: C1-C2-C4-C5 115°; C4-C5-C6-O7 -74°; C5-C6-N8-C9 -175°; C6-N8-C9-C10 -157°; C5-C13-N14-O15 163° | 0.048
4: C1-C2-C4-C5 116°; C4-C5-C6-O7 116°; C5-C6-N8-C9 -179°; C6-N8-C9-C10 -171°; C5-C13-N14-O15 167°; hydrogen bond N14-H···O7 2.15 Å | 0.072
5: C1-C2-C4-C5 138°; C4-C5-C6-O7 96°; C5-C6-N8-C9 -14°; C6-N8-C9-C10 -154°; C5-C13-N14-O15 81°; hydrogen bond O15-H···O7 2.02 Å | 0.078

CC(C)c1c(C(C)(C)CCN)cnnc1N(C)c1csnn1

1: C1-C2-C4-C5 116°; C4-C5-C6-C7 69°; C5-C6-C9-C10 -68°; C6-C9-C10-N11 66°; C9-C10-N11-H40 170° | 0.000
2: C1-C2-C4-C5 119°; C4-C5-C6-C7 177°; C5-C6-C9-C10 50°; C6-C9-C10-N11 -177°; C9-C10-N11-H40 178° | 0.024
3: C1-C2-C4-C5 115°; C4-C5-C6-C7 -180°; C5-C6-C9-C10 63°; C6-C9-C10-N11 -73°; C9-C10-N11-H40 -168° | 0.036
4: C1-C2-C4-C5 114°; C4-C5-C6-C7 180°; C5-C6-C9-C10 -157°; C6-C9-C10-N11 83°; C9-C10-N11-H40 -171° | 0.082
5: C1-C2-C4-C5 117°; C4-C5-C6-C7 -62°; C5-C6-C9-C10 177°; C6-C9-C10-N11 179°; C9-C10-N11-H40 -67° | 0.138